## Isomers, computed (isolated molecules, 298.15 K, from a machine-learned potential, ±0.3 kcal/mol)

### C6H10N2O4S

isomer,enthalpy above the lowest of these (kcal/mol)
C=C[C@H](N/C=C\S(C)(=O)=O)[N+](=O)[O-],0.0
C=C[C@H](N/C=C/S(C)(=O)=O)[N+](=O)[O-],1.2

### C12H15N7O3S2

isomer,enthalpy above the lowest of these (kcal/mol)
CC(=O)Nc1ccnc(NC[C@@H]2C[C@@H](S(=O)(=O)c3nnns3)C2)n1,2.6
CC(=O)Nc1ccnc(NC[C@@H]2C[C@H](S(=O)(=O)c3nnns3)C2)n1,0.0